Computed conformers of C(=N\c1ccccc1)/[C@@H]1CCCN1 (isolated molecules, atoms numbered as in the SMILES, hydrogens last, ±0.1 kcal/mol)

conformer	shape	energy above the lowest (kcal/mol)
1	C1-N2-C3-C4 -135°; N2-C1-C9-C10 113°; hydrogen bond N13-H···N2 2.17 Å	0.00
2	C1-N2-C3-C4 -136°; N2-C1-C9-C10 123°	0.44
3	C1-N2-C3-C4 135°; N2-C1-C9-C10 -120°	0.75
4	C1-N2-C3-C4 47°; N2-C1-C9-C10 -117°	0.76